Computed positions (Å), molecules relaxed and distorted. Atoms in the order of the SMILES, hydrogens last

C=CC=C=Cc1ccc(OC)cc1

5313 meV higher:
25
positions
C 3.234 4.104 2.258
C 2.242 3.237 1.879
C 1.524 3.236 0.631
C 0.471 2.597 0.291
C -0.430 1.758 0.048
C -0.658 0.347 -0.184
C 0.299 -0.485 -0.400
C 0.390 -1.815 -0.506
C -0.814 -2.418 -0.821
O -0.781 -3.700 -1.100
C -1.942 -4.477 -1.378
C -1.951 -1.607 -0.988
C -1.866 -0.344 -0.557
H 3.679 4.466 1.305
H 3.726 4.156 3.233
H 1.459 2.872 2.656
H 1.974 3.761 -0.228
H -1.631 2.341 -0.041
H 1.534 -0.083 0.033
H 1.445 -2.395 -0.414
H -1.609 -5.622 -1.486
H -2.610 -4.293 -0.614
H -2.379 -4.039 -2.142
H -2.852 -2.079 -1.071
H -2.838 0.390 -0.541

Relaxed:
25
positions
C 3.194 4.056 2.164
C 2.086 3.356 1.902
C 1.565 3.163 0.552
C 0.475 2.478 0.282
C -0.603 1.779 0.018
C -0.631 0.337 -0.258
C 0.530 -0.449 -0.228
C 0.477 -1.802 -0.492
C -0.745 -2.414 -0.794
O -0.689 -3.749 -1.038
C -1.910 -4.395 -1.340
C -1.908 -1.653 -0.827
C -1.837 -0.286 -0.558
H 3.762 4.520 1.369
H 3.554 4.178 3.174
H 1.526 2.897 2.708
H 2.117 3.618 -0.264
H -1.558 2.296 -0.006
H 1.478 0.016 0.006
H 1.367 -2.413 -0.469
H -1.664 -5.439 -1.501
H -2.616 -4.310 -0.512
H -2.361 -3.984 -2.244
H -2.863 -2.099 -1.057
H -2.746 0.302 -0.585

S[C@H]1COOO1

Relaxed:
10
positions
S -0.151 -1.923 -0.264
C 0.419 -0.286 0.240
C -0.125 0.755 -0.766
O -0.742 1.725 0.056
O -1.265 0.893 1.102
O -0.081 0.165 1.485
H 0.638 -2.605 0.574
H 1.500 -0.274 0.337
H 0.659 1.255 -1.326
H -0.852 0.295 -1.437

6467 meV higher:
10
positions
S -0.057 -1.841 -0.241
C 0.553 -0.272 0.166
C -0.134 0.876 -0.693
O -0.843 1.572 0.066
O -1.059 0.917 0.892
O -0.036 0.265 1.770
H 0.593 -2.625 0.511
H 1.624 -0.310 0.318
H 0.650 1.233 -1.386
H -0.742 0.266 -1.308

C#CCCOC(=O)CCC

643 meV higher:
22
positions
C -0.949 -3.018 3.752
C -1.005 -2.190 2.892
C -0.943 -1.131 1.829
C 0.341 -0.353 2.024
O 0.345 0.760 1.089
C 0.702 0.490 -0.167
O 1.060 -0.623 -0.499
C 0.774 1.674 -1.017
C 0.823 1.360 -2.540
C -0.500 0.692 -3.091
H -1.011 -3.817 4.527
H -0.942 -1.632 0.901
H -1.858 -0.536 2.029
H 1.206 -1.013 1.803
H 0.331 0.044 3.000
H 1.608 2.257 -0.668
H -0.138 2.345 -0.714
H 0.986 2.344 -2.995
H 1.670 0.700 -2.685
H -0.489 0.538 -4.115
H -0.693 -0.223 -2.512
H -1.316 1.393 -2.773

Relaxed:
22
positions
C -1.022 -3.052 3.767
C -1.008 -2.216 2.900
C -0.944 -1.182 1.871
C 0.332 -0.363 2.019
O 0.335 0.737 1.098
C 0.723 0.445 -0.159
O 1.030 -0.662 -0.519
C 0.746 1.684 -1.015
C 0.806 1.374 -2.502
C -0.482 0.752 -3.021
H -1.048 -3.795 4.525
H -0.966 -1.638 0.882
H -1.805 -0.520 1.959
H 1.207 -0.985 1.848
H 0.386 0.090 3.004
H 1.620 2.258 -0.697
H -0.125 2.290 -0.765
H 1.009 2.302 -3.040
H 1.643 0.703 -2.691
H -0.421 0.557 -4.090
H -0.684 -0.194 -2.520
H -1.331 1.417 -2.851

Cc1ccc(C(=O)CC(=O)C=O)cc1

Relaxed:
24
positions
C -1.530 -0.107 -3.989
C -1.087 -0.057 -2.556
C -1.955 -0.454 -1.534
C -1.566 -0.399 -0.208
C -0.288 0.055 0.132
C 0.090 0.105 1.565
O -0.682 -0.226 2.444
C 1.479 0.598 1.936
C 1.632 0.526 3.431
O 1.722 1.489 4.155
C 1.712 -0.864 4.043
O 1.986 -1.836 3.386
C 0.584 0.449 -0.881
C 0.185 0.393 -2.211
H -1.903 -1.098 -4.247
H -2.339 0.603 -4.166
H -0.713 0.137 -4.663
H -2.945 -0.809 -1.788
H -2.234 -0.706 0.584
H 1.620 1.627 1.610
H 2.226 -0.037 1.457
H 1.558 -0.892 5.132
H 1.578 0.802 -0.642
H 0.870 0.701 -2.989

551 meV higher:
24
positions
C -1.530 -0.107 -3.989
C -1.087 -0.057 -2.556
C -1.955 -0.454 -1.534
C -1.566 -0.399 -0.208
C -0.288 0.055 0.132
C 0.090 0.105 1.565
O -0.682 -0.226 2.444
C 1.479 0.598 1.936
C 1.632 0.526 3.431
O 1.722 1.489 4.155
C 1.712 -0.864 4.043
O 1.986 -1.836 3.386
C 0.584 0.449 -0.881
C 0.185 0.393 -2.211
H -1.903 -1.098 -4.247
H -2.339 0.603 -4.166
H -0.713 0.137 -4.663
H -2.945 -0.809 -1.788
H -2.234 -0.706 0.584
H 1.620 1.627 1.610
H 2.226 -0.037 1.457
H 1.558 -0.892 5.132
H 1.578 0.802 -0.642
H 1.007 0.763 -3.145

CO/C=C\c1ccco1

Relaxed:
17
positions
C -1.004 2.488 -1.628
O -0.553 1.385 -0.860
C -0.223 0.298 -1.598
C 0.222 -0.836 -1.041
C 0.405 -1.050 0.372
C 0.228 -0.289 1.492
C 0.591 -1.113 2.600
C 0.962 -2.308 2.078
O 0.855 -2.292 0.724
H -1.242 3.280 -0.926
H -1.899 2.226 -2.195
H -0.227 2.830 -2.310
H -0.342 0.393 -2.671
H 0.462 -1.657 -1.698
H -0.119 0.728 1.504
H 0.579 -0.852 3.643
H 1.307 -3.228 2.511

148 meV higher:
17
positions
C -1.004 2.488 -1.628
O -0.553 1.385 -0.860
C -0.223 0.298 -1.598
C 0.222 -0.836 -1.041
C 0.405 -1.050 0.372
C 0.228 -0.289 1.492
C 0.591 -1.113 2.600
C 0.962 -2.308 2.078
O 0.855 -2.292 0.724
H -1.242 3.280 -0.926
H -1.826 2.247 -2.149
H -0.227 2.830 -2.310
H -0.342 0.393 -2.671
H 0.462 -1.657 -1.698
H -0.119 0.728 1.504
H 0.579 -0.852 3.643
H 1.307 -3.228 2.511

CC#CC[C@](N)(C#N)CO

Relaxed:
20
positions
C -1.852 -1.323 -2.897
C -1.328 -1.102 -1.553
C -0.900 -0.926 -0.439
C -0.372 -0.675 0.896
C 0.401 0.650 0.990
N 0.868 0.808 2.366
C -0.462 1.772 0.563
N -1.105 2.686 0.262
C 1.648 0.631 0.093
O 2.517 -0.402 0.475
H -1.189 -0.890 -3.642
H -2.834 -0.868 -3.007
H -1.943 -2.388 -3.101
H -1.188 -0.656 1.621
H 0.318 -1.465 1.188
H 0.108 0.670 3.020
H 1.219 1.746 2.511
H 2.132 1.612 0.157
H 1.353 0.455 -0.939
H 2.608 -0.337 1.433

3397 meV higher:
20
positions
C -1.855 -1.365 -2.819
C -1.360 -1.074 -1.477
C -0.804 -0.927 -0.336
C -0.379 -0.723 0.914
C 0.435 0.719 0.882
N 0.988 0.805 2.449
C -0.473 1.872 0.571
N -1.146 2.695 0.257
C 1.655 0.579 0.081
O 2.484 -0.567 0.505
H -1.071 -0.892 -3.604
H -2.752 -0.855 -2.872
H -2.043 -2.414 -3.233
H -1.245 -0.692 1.704
H 0.329 -1.433 1.196
H -0.002 0.682 3.069
H 1.232 1.778 2.482
H 2.170 1.541 -0.018
H 1.274 0.500 -1.037
H 2.485 -0.328 1.314

C=C(C)C(=C=O)CN(C)C

Relaxed:
23
positions
C -0.183 2.091 -0.809
C 0.745 1.186 -1.147
C 1.575 1.325 -2.390
C 1.003 0.009 -0.310
C 1.884 -0.894 -0.710
O 2.657 -1.697 -1.044
C 0.356 -0.214 1.034
N -1.072 -0.485 0.951
C -1.634 -0.512 2.289
C -1.335 -1.738 0.269
H -0.336 2.965 -1.428
H -0.812 1.965 0.058
H 1.309 2.230 -2.930
H 1.424 0.474 -3.057
H 2.639 1.366 -2.149
H 0.882 -1.027 1.563
H 0.487 0.693 1.629
H -1.189 -1.303 2.913
H -2.706 -0.686 2.231
H -1.467 0.446 2.779
H -0.938 -1.699 -0.742
H -0.883 -2.597 0.791
H -2.410 -1.898 0.213

1204 meV higher:
23
positions
C -0.183 2.091 -0.809
C 0.745 1.186 -1.147
C 1.575 1.325 -2.390
C 1.109 -0.099 -0.358
C 1.884 -0.894 -0.710
O 2.657 -1.697 -1.044
C 0.356 -0.214 1.034
N -1.072 -0.485 0.951
C -1.634 -0.512 2.289
C -1.335 -1.738 0.269
H -0.336 2.965 -1.428
H -0.812 1.965 0.058
H 1.309 2.230 -2.930
H 1.424 0.474 -3.057
H 2.639 1.366 -2.149
H 0.882 -1.027 1.563
H 0.487 0.693 1.629
H -1.189 -1.303 2.913
H -2.706 -0.686 2.231
H -1.467 0.446 2.779
H -0.938 -1.699 -0.742
H -0.883 -2.597 0.791
H -2.410 -1.898 0.213